**Geometry of CN[C@H]1c2c(OC)ccc(F)c2S[C@@H](OC(F)(F)F)[C@H]1Cl, C12H12ClF4NO2S (calculated, isolated molecules, Å, at the energy minimum)**

33
CN[C@H]1c2c(OC)ccc(F)c2S[C@@H](OC(F)(F)F)[C@H]1Cl
H -1.150 -3.259 2.166
H 0.919 -0.307 -3.359
H -0.374 3.596 -0.378
C 2.034 3.620 -0.055
C 1.258 -0.886 -2.495
F 1.761 4.478 -1.040
F 3.320 3.332 -0.093
F -1.232 0.880 3.884
C -0.080 2.582 -0.113
N 1.072 -0.218 -1.216
H 0.038 -4.227 0.482
H 2.316 -1.106 -2.621
C -0.303 0.137 -0.896
H 1.684 0.577 -1.120
C -0.646 -0.306 0.516
C -0.802 0.557 1.596
C -1.050 -2.199 2.000
Cl -0.308 2.141 -2.757
O 1.350 2.467 -0.181
S -0.720 2.317 1.543
C -0.694 1.605 -1.097
C -0.738 -3.866 -0.194
H -1.719 -4.153 0.188
F 1.768 4.252 1.088
H -1.774 1.697 -0.993
H -1.408 -1.686 4.071
C -1.198 -1.324 3.076
O -0.646 -2.466 -0.371
C -0.782 -1.691 0.737
C -1.078 0.024 2.858
H 0.720 -1.833 -2.478
H -0.592 -4.300 -1.178
H -0.946 -0.433 -1.568

Rotational constants (GHz): 0.364, 0.210, 0.157